# Computed deprotonation enthalpies of CC(=O)c1ccccc1C(N)=O (gas phase, 298.15 K, ±2 kJ/mol)

| ion formed | atom | deprotonation enthalpy (kJ/mol) |
| --- | --- | --- |
| [CH2-]C(=O)c1ccccc1C(N)=O | C | 1443.5 |
| CC(=O)c1ccccc1C([NH-])=O | N | 1449.8 |